Conformers, calculated (gas phase, atoms numbered as in the SMILES, hydrogens last, machine-learned potential, ±0.004 eV):

**COC/C=C\C=N\B(O)O**

| conformer | shape | ΔE (eV) |
| --- | --- | --- |
| 1 | C1-O2-C3-C4 179°; O2-C3-C4-C5 -149°; C4-C5-C6-N7 -180°; C6-N7-B8-O9 -41°; N7-B8-O9-H19 -177° | 0.000 |
| 2 | C1-O2-C3-C4 -76°; O2-C3-C4-C5 166°; C4-C5-C6-N7 12°; C6-N7-B8-O9 30°; N7-B8-O9-H19 179° | 0.046 |
| 3 | C1-O2-C3-C4 -75°; O2-C3-C4-C5 167°; C4-C5-C6-N7 11°; C6-N7-B8-O9 94°; N7-B8-O9-H19 -3° | 0.111 |
| 4 | C1-O2-C3-C4 -179°; O2-C3-C4-C5 -178°; C4-C5-C6-N7 -2°; C6-N7-B8-O9 91°; N7-B8-O9-H19 175° | 0.173 |
| 5 | C1-O2-C3-C4 179°; O2-C3-C4-C5 167°; C4-C5-C6-N7 178°; C6-N7-B8-O9 0°; N7-B8-O9-H19 -180° | 0.252 |

**COC/C=C/C=N/C(F)(F)F**

| conformer | shape | ΔE (eV) |
| --- | --- | --- |
| 1 | C1-O2-C3-C4 180°; O2-C3-C4-C5 0°; C4-C5-C6-N7 -180°; C6-N7-C8-F9 -60° | 0.000 |
| 2 | C1-O2-C3-C4 83°; O2-C3-C4-C5 8°; C4-C5-C6-N7 179°; C6-N7-C8-F9 180° | 0.033 |
| 3 | C1-O2-C3-C4 -177°; O2-C3-C4-C5 -129°; C4-C5-C6-N7 -179°; C6-N7-C8-F9 -60° | 0.039 |
| 4 | C1-O2-C3-C4 -180°; O2-C3-C4-C5 0°; C4-C5-C6-N7 1°; C6-N7-C8-F9 -60° | 0.087 |
| 5 | C1-O2-C3-C4 -81°; O2-C3-C4-C5 -129°; C4-C5-C6-N7 179°; C6-N7-C8-F9 -60° | 0.098 |

19
COC/C=C/C=N/C(F)(F)F conformer 1, 0.000 eV
C 3.38 -0.01 1.59
O 2.06 -0.05 1.10
C 1.97 0.51 -0.18
C 0.57 0.44 -0.68
C -0.45 -0.09 -0.00
C -1.78 -0.12 -0.58
N -2.76 -0.62 0.06
C -4.00 -0.58 -0.62
F -4.39 0.68 -0.90
F -3.97 -1.24 -1.79
F -4.96 -1.13 0.12
H 3.74 1.02 1.67
H 4.07 -0.57 0.94
H 3.38 -0.46 2.58
H 2.64 -0.01 -0.88
H 2.30 1.56 -0.16
H 0.41 0.86 -1.67
H -0.31 -0.52 0.98
H -1.90 0.32 -1.57

19
COC/C=C/C=N/C(F)(F)F conformer 2, 0.033 eV
C -1.84 -1.43 1.99
O -2.00 -0.03 1.86
C -0.82 0.67 2.16
C 0.16 0.73 1.03
C -0.10 0.31 -0.22
C 0.90 0.42 -1.26
N 0.66 0.01 -2.45
C 1.72 0.17 -3.37
F 1.37 -0.29 -4.56
F 2.07 1.46 -3.52
F 2.83 -0.49 -2.99
H -2.79 -1.88 1.70
H -1.05 -1.81 1.36
H -1.63 -1.69 3.03
H -0.32 0.23 3.04
H -1.11 1.69 2.43
H 1.13 1.17 1.25
H -1.06 -0.11 -0.48
H 1.86 0.87 -0.99

19
COC/C=C/C=N/C(F)(F)F conformer 3, 0.039 eV
C -0.73 -3.86 -0.82
O -0.06 -2.62 -0.76
C -0.96 -1.56 -0.49
C -0.19 -0.29 -0.51
C -0.22 0.63 0.46
C 0.55 1.85 0.37
N 0.52 2.71 1.32
C 1.34 3.85 1.12
F 2.63 3.53 0.97
F 0.98 4.55 0.03
F 1.25 4.66 2.16
H -1.48 -3.86 -1.62
H -1.23 -4.09 0.12
H 0.02 -4.62 -1.03
H -1.44 -1.70 0.49
H -1.75 -1.54 -1.25
H 0.43 -0.13 -1.39
H -0.82 0.49 1.35
H 1.16 1.99 -0.53

19
COC/C=C/C=N/C(F)(F)F conformer 4, 0.087 eV
C -0.93 0.47 -3.64
O -0.80 0.41 -2.23
C 0.40 -0.19 -1.84
C 0.51 -0.24 -0.36
C -0.43 0.21 0.48
C -0.28 0.13 1.93
N 0.76 -0.37 2.48
C 0.74 -0.38 3.89
F 0.63 0.85 4.41
F -0.28 -1.10 4.39
F 1.87 -0.91 4.36
H -0.91 -0.53 -4.07
H -0.12 1.06 -4.08
H -1.88 0.94 -3.86
H 1.26 0.38 -2.25
H 0.48 -1.20 -2.25
H 1.41 -0.69 0.04
H -1.33 0.65 0.09
H -1.11 0.52 2.52

**COC/C=C/C=N\C(F)(F)F**

| conformer | shape | ΔE (eV) |
| --- | --- | --- |
| 1 | C1-O2-C3-C4 -179°; O2-C3-C4-C5 0°; C4-C5-C6-N7 -180°; C6-N7-C8-F9 -61° | 0.000 |
| 2 | C1-O2-C3-C4 82°; O2-C3-C4-C5 7°; C4-C5-C6-N7 178°; C6-N7-C8-F9 -179° | 0.028 |
| 3 | C1-O2-C3-C4 71°; O2-C3-C4-C5 -126°; C4-C5-C6-N7 -179°; C6-N7-C8-F9 -61° | 0.040 |
| 4 | C1-O2-C3-C4 -178°; O2-C3-C4-C5 -130°; C4-C5-C6-N7 -179°; C6-N7-C8-F9 -62° | 0.041 |
| 5 | C1-O2-C3-C4 -81°; O2-C3-C4-C5 -129°; C4-C5-C6-N7 179°; C6-N7-C8-F9 -61° | 0.103 |

19
COC/C=C/C=N\C(F)(F)F conformer 1, 0.000 eV
C -1.51 2.36 -1.74
O -0.86 1.36 -0.98
C 0.38 1.81 -0.49
C 1.05 0.73 0.29
C 0.54 -0.49 0.49
C 1.31 -1.45 1.27
N 1.04 -2.66 1.58
C -0.19 -3.21 1.14
F -1.26 -2.54 1.62
F -0.30 -4.46 1.57
F -0.30 -3.24 -0.19
H -0.90 2.64 -2.60
H -1.71 3.25 -1.13
H -2.45 1.94 -2.08
H 0.25 2.69 0.15
H 1.03 2.12 -1.32
H 2.02 0.99 0.70
H -0.42 -0.75 0.08
H 2.27 -1.09 1.63

19
COC/C=C/C=N\C(F)(F)F conformer 2, 0.028 eV
C 2.49 0.09 0.73
O 1.66 -0.91 1.30
C 0.66 -0.36 2.11
C -0.54 0.14 1.36
C -0.74 -0.04 0.05
C -1.94 0.49 -0.57
N -2.31 0.46 -1.80
C -1.45 -0.15 -2.74
F -1.98 -0.07 -3.95
F -1.24 -1.45 -2.48
F -0.24 0.44 -2.80
H 1.93 0.80 0.13
H 3.03 0.63 1.52
H 3.21 -0.43 0.10
H 0.34 -1.15 2.80
H 1.06 0.45 2.73
H -1.29 0.67 1.95
H -0.00 -0.57 -0.54
H -2.64 0.98 0.11

19
COC/C=C/C=N\C(F)(F)F conformer 3, 0.040 eV
C 0.03 -1.34 -2.67
O 1.17 -0.51 -2.66
C 1.06 0.56 -1.75
C 1.14 0.09 -0.33
C 0.22 0.36 0.61
C 0.40 -0.14 1.97
N -0.36 -0.02 2.99
C -1.56 0.71 2.86
F -1.36 1.99 2.51
F -2.39 0.18 1.94
F -2.21 0.72 4.01
H -0.87 -0.76 -2.92
H 0.19 -2.10 -3.42
H -0.13 -1.82 -1.70
H 1.89 1.23 -1.96
H 0.12 1.11 -1.91
H 2.01 -0.51 -0.07
H -0.66 0.95 0.37
H 1.31 -0.71 2.13

19
COC/C=C/C=N\C(F)(F)F conformer 4, 0.041 eV
C -1.75 -0.32 -3.33
O -1.47 0.35 -2.12
C -1.04 -0.55 -1.12
C -0.82 0.22 0.13
C 0.29 0.14 0.87
C 0.40 0.91 2.10
N 1.37 0.99 2.94
C 2.54 0.24 2.68
F 2.31 -1.08 2.66
F 3.44 0.46 3.64
F 3.12 0.56 1.52
H -0.87 -0.85 -3.70
H -2.56 -1.04 -3.20
H -2.05 0.43 -4.05
H -1.81 -1.31 -0.95
H -0.13 -1.06 -1.43
H -1.62 0.88 0.44
H 1.11 -0.50 0.56
H -0.47 1.51 2.35

**COC/C=C/C=N\CC(=O)O**

| conformer | shape | ΔE (eV) |
| --- | --- | --- |
| 1 | C1-O2-C3-C4 -179°; O2-C3-C4-C5 0°; C4-C5-C6-N7 180°; C6-N7-C8-C9 -180°; N7-C8-C9-O10 180°; hydrogen bond O11-H···N7 1.90 Å | 0.000 |
| 2 | C1-O2-C3-C4 -176°; O2-C3-C4-C5 -136°; C4-C5-C6-N7 177°; C6-N7-C8-C9 -177°; N7-C8-C9-O10 179°; hydrogen bond O11-H···N7 1.91 Å | 0.058 |
| 3 | C1-O2-C3-C4 -71°; O2-C3-C4-C5 126°; C4-C5-C6-N7 179°; C6-N7-C8-C9 -180°; N7-C8-C9-O10 -180°; hydrogen bond O11-H···N7 1.91 Å | 0.061 |
| 4 | C1-O2-C3-C4 -80°; O2-C3-C4-C5 -124°; C4-C5-C6-N7 179°; C6-N7-C8-C9 180°; N7-C8-C9-O10 180°; hydrogen bond O11-H···N7 1.90 Å | 0.119 |
| 5 | C1-O2-C3-C4 -179°; O2-C3-C4-C5 3°; C4-C5-C6-N7 179°; C6-N7-C8-C9 77°; N7-C8-C9-O10 -19° | 0.133 |

**COC/C=C\C=N/CC(=O)O**

| conformer | shape | ΔE (eV) |
| --- | --- | --- |
| 1 | C1-O2-C3-C4 -179°; O2-C3-C4-C5 -147°; C4-C5-C6-N7 -177°; C6-N7-C8-C9 180°; N7-C8-C9-O10 -180°; hydrogen bond O11-H···N7 1.90 Å | 0.000 |
| 2 | C1-O2-C3-C4 73°; O2-C3-C4-C5 -124°; C4-C5-C6-N7 -179°; C6-N7-C8-C9 -179°; N7-C8-C9-O10 179°; hydrogen bond O11-H···N7 1.91 Å | 0.010 |
| 3 | C1-O2-C3-C4 -74°; O2-C3-C4-C5 -22°; C4-C5-C6-N7 177°; C6-N7-C8-C9 180°; N7-C8-C9-O10 -180°; hydrogen bond O11-H···N7 1.90 Å | 0.019 |
| 4 | C1-O2-C3-C4 -180°; O2-C3-C4-C5 -117°; C4-C5-C6-N7 62°; C6-N7-C8-C9 -137°; N7-C8-C9-O10 165°; hydrogen bond O11-H···N7 1.94 Å | 0.087 |

**COC/C=C\C=N\CC(=O)O**

| conformer | shape | ΔE (eV) |
| --- | --- | --- |
| 1 | C1-O2-C3-C4 179°; O2-C3-C4-C5 0°; C4-C5-C6-N7 -180°; C6-N7-C8-C9 141°; N7-C8-C9-O10 -167°; hydrogen bond O11-H···N7 1.95 Å | 0.000 |
| 2 | C1-O2-C3-C4 -75°; O2-C3-C4-C5 -21°; C4-C5-C6-N7 178°; C6-N7-C8-C9 142°; N7-C8-C9-O10 -167°; hydrogen bond O11-H···N7 1.95 Å | 0.029 |
| 3 | C1-O2-C3-C4 73°; O2-C3-C4-C5 -124°; C4-C5-C6-N7 -180°; C6-N7-C8-C9 180°; N7-C8-C9-O10 -179°; hydrogen bond O11-H···N7 1.93 Å | 0.059 |
| 4 | C1-O2-C3-C4 -67°; O2-C3-C4-C5 -58°; C4-C5-C6-N7 -14°; C6-N7-C8-C9 -122°; N7-C8-C9-O10 176°; hydrogen bond O11-H···O2 1.88 Å; hydrogen bond O11-H···N7 2.09 Å | 0.060 |